Calculated positions (Å) and forces (eV/Å, ±0.009), distorted molecules. Atoms in the order of the SMILES, hydrogens last

## NC(=O)/C=C(\c1ccc([N+](=O)[O-])cc1)C1CC1

Energy above the relaxed shape: 7.686 eV

N1: at (0.234, -0.383, -4.074); force (2.019, 10.827, 3.204)
C2: at (0.164, 0.064, -2.732); force (0.967, 0.685, -0.382)
O3: at (0.230, 1.193, -2.275); force (-0.391, 0.984, -1.910)
C4: at (0.259, -0.972, -1.806); force (-0.376, -6.596, 6.619)
C5: at (0.082, -1.092, -0.283); force (-0.699, 10.566, -9.858)
C6: at (-0.246, 0.325, 0.360); force (4.326, -5.497, 0.072)
C7: at (-1.363, 0.890, 0.048); force (-6.482, 3.231, -1.939)
C8: at (-1.809, 2.073, 0.772); force (-0.076, 0.053, -0.298)
C9: at (-1.033, 2.561, 1.831); force (1.971, -3.434, -3.099)
N10: at (-1.184, 3.821, 2.500); force (-16.313, -6.443, -15.353)
O11: at (-2.424, 4.277, 2.032); force (3.849, 0.408, 2.189)
O12: at (-0.575, 4.152, 3.286); force (10.873, 7.022, 13.875)
C13: at (0.186, 1.825, 2.039); force (-2.072, 4.007, 1.773)
C14: at (0.633, 0.803, 1.346); force (-1.257, -1.590, -1.009)
C15: at (0.351, -2.122, 0.488); force (-1.368, -4.441, 3.308)
C16: at (0.937, -3.318, -0.081); force (-1.407, -4.050, 10.149)
C17: at (1.726, -2.361, 0.923); force (-0.518, -0.812, -4.149)
H18: at (0.003, -1.205, -4.260); force (-2.565, -8.635, -1.967)
H19: at (0.001, 0.370, -4.709); force (0.135, -0.518, -0.186)
H20: at (0.462, -2.015, -2.188); force (-0.242, 1.223, -0.001)
H21: at (-2.052, 0.509, -0.865); force (1.747, 0.849, 2.481)
H22: at (-2.717, 2.620, 0.509); force (0.369, -0.462, -0.064)
H23: at (0.661, 2.304, 2.826); force (1.844, 0.164, 1.469)
H24: at (1.470, 0.249, 1.651); force (1.117, -0.448, 0.078)
H25: at (-0.493, -2.261, 1.169); force (0.554, -0.266, 0.516)
H26: at (0.710, -4.481, 0.548); force (0.316, 3.807, -2.148)
H27: at (1.195, -3.467, -0.978); force (2.105, -0.605, -6.507)
H28: at (2.472, -1.947, 0.311); force (0.874, 1.220, -0.082)
H29: at (1.972, -2.710, 1.825); force (0.701, -1.244, 3.220)

## C=CC/C=C\OCC(=C)CCO

Energy above the relaxed shape: 4.409 eV

C1: at (2.268, 1.778, -0.846); force (1.000, 2.293, -0.280)
C2: at (2.227, 1.949, 0.473); force (1.331, -1.730, 0.104)
C3: at (2.160, 0.717, 1.445); force (-6.262, 2.670, -1.394)
C4: at (2.093, -0.675, 0.907); force (-2.858, 1.012, 0.043)
C5: at (0.940, -1.378, 0.780); force (-2.556, -1.818, -0.282)
O6: at (-0.410, -1.104, 1.249); force (6.050, 4.176, 3.222)
C7: at (-1.494, -1.759, 0.740); force (0.599, 1.196, 1.969)
C8: at (-1.537, -1.281, -0.560); force (-4.746, 1.061, -6.278)
C9: at (-1.498, -2.090, -1.636); force (3.722, -4.497, 2.966)
C10: at (-2.266, 0.012, -0.924); force (0.582, 3.137, -1.491)
C11: at (-1.401, 1.338, -0.614); force (-5.643, -3.130, 3.408)
O12: at (-1.477, 1.506, 0.774); force (2.831, -1.535, 3.121)
H13: at (2.324, 0.884, -1.377); force (-0.459, -1.754, -0.282)
H14: at (2.546, 2.614, -1.500); force (-0.529, -0.013, 0.401)
H15: at (2.477, 2.945, 0.881); force (-0.588, -0.744, 0.047)
H16: at (2.825, 0.848, 2.171); force (3.091, 0.348, 2.890)
H17: at (1.111, 1.072, 2.012); force (2.324, -1.555, -1.028)
H18: at (2.946, -0.988, 0.383); force (0.907, -0.934, -0.408)
H19: at (0.756, -2.384, 0.325); force (1.545, 0.813, 0.025)
H20: at (-2.255, -1.434, 1.452); force (-0.549, -0.724, -0.520)
H21: at (-1.143, -2.707, 0.765); force (-0.504, -3.902, 0.107)
H22: at (-1.492, -1.843, -2.625); force (-0.533, 1.154, -2.327)
H23: at (-0.937, -3.193, -1.513); force (-1.808, 2.615, -0.074)
H24: at (-2.424, 0.197, -2.061); force (0.132, -1.279, 1.586)
H25: at (-3.282, 0.135, -0.449); force (1.204, -0.233, -0.213)
H26: at (-1.929, 2.190, -0.824); force (-0.956, 1.959, -2.248)
H27: at (-0.480, 1.226, -0.923); force (4.632, -0.153, -2.008)
H28: at (-0.808, 0.848, 1.206); force (-1.959, 1.570, -1.054)

## CS(=O)(=O)C(=O)CCC#N

Energy above the relaxed shape: 0.403 eV

C1: at (-1.308, -0.256, -2.739); force (1.304, 1.994, 0.811)
S2: at (0.035, -0.786, -1.665); force (-4.502, 0.970, 1.799)
O3: at (-0.256, -2.118, -1.321); force (0.206, -2.237, 0.280)
O4: at (1.260, -0.355, -2.133); force (3.439, 0.939, -1.492)
C5: at (-0.320, 0.163, -0.073); force (0.382, 0.292, -2.199)
O6: at (-1.242, 0.920, -0.072); force (-0.701, 0.266, 0.411)
C7: at (0.696, -0.014, 0.960); force (0.527, -1.898, 0.849)
C8: at (0.354, 0.719, 2.227); force (-1.746, -1.095, 0.797)
C9: at (1.339, 0.501, 3.271); force (0.164, 0.215, 0.279)
N10: at (2.124, 0.369, 4.109); force (-0.028, -0.087, -0.086)
H11: at (-2.249, -0.478, -2.275); force (-0.285, -0.138, 0.176)
H12: at (-1.147, -0.800, -3.640); force (0.033, -0.343, -0.742)
H13: at (-1.171, 0.856, -2.881); force (-0.321, -1.268, -0.056)
H14: at (1.673, 0.269, 0.595); force (0.223, 0.204, -0.387)
H15: at (0.783, -1.124, 1.127); force (-0.057, 0.884, -0.001)
H16: at (-0.665, 0.374, 2.601); force (1.269, 0.336, -0.357)
H17: at (0.226, 1.755, 2.030); force (0.093, 0.964, -0.081)

## N#CCOC(=O)CC(N)=O

Energy above the relaxed shape: 3.952 eV

N1: at (-1.869, 3.543, 0.241); force (-0.085, -0.091, 0.046)
C2: at (-2.054, 2.404, 0.296); force (0.268, -0.091, -0.058)
C3: at (-2.303, 0.962, 0.390); force (0.005, 0.239, -0.758)
O4: at (-1.176, 0.276, 0.933); force (-4.581, 0.049, 6.252)
C5: at (-0.138, -0.007, 0.413); force (-1.915, 5.667, -16.785)
O6: at (-0.208, 0.469, -1.078); force (0.830, -2.213, 6.218)
C7: at (1.012, -0.555, 0.747); force (4.238, -2.756, 4.310)
C8: at (1.831, -1.542, -0.081); force (0.035, -0.355, -1.124)
N9: at (1.967, -1.258, -1.393); force (0.053, -0.057, 0.333)
O10: at (2.364, -2.485, 0.469); force (-0.152, 0.252, 0.213)
H11: at (-3.119, 0.779, 1.082); force (0.167, -0.074, 0.143)
H12: at (-2.549, 0.575, -0.595); force (0.247, -0.079, -0.004)
H13: at (1.686, 0.249, 1.051); force (0.122, -0.028, 0.130)
H14: at (0.688, -1.066, 1.647); force (1.101, -0.671, 0.846)
H15: at (2.478, -1.912, -1.957); force (0.032, -0.034, 0.081)
H16: at (1.403, -0.544, -1.820); force (-0.366, 0.242, 0.157)

## C/N=C(/CC(=O)O)CC(C)(C)C

Energy above the relaxed shape: 0.226 eV

C1: at (-0.230, 1.282, -2.422); force (-0.003, 0.073, -0.057)
N2: at (0.865, 1.172, -1.481); force (0.252, 0.149, 0.209)
C3: at (0.992, 0.201, -0.662); force (0.050, -0.029, 0.035)
C4: at (2.239, 0.175, 0.197); force (-0.036, 0.125, -0.152)
C5: at (2.874, 1.497, 0.620); force (0.657, -0.079, 0.943)
O6: at (3.528, 1.565, 1.626); force (0.199, -0.665, 0.723)
O7: at (2.767, 2.559, -0.126); force (-2.637, -0.547, -3.310)
C8: at (0.065, -0.977, -0.495); force (-0.019, 0.015, -0.012)
C9: at (-1.035, -0.802, 0.581); force (0.004, -0.001, -0.007)
C10: at (-0.437, -0.503, 1.954); force (0.004, -0.033, 0.005)
C11: at (-1.991, 0.326, 0.200); force (-0.011, -0.004, 0.008)
C12: at (-1.810, -2.116, 0.651); force (-0.013, 0.018, -0.006)
H13: at (-0.849, 0.390, -2.503); force (0.030, 0.012, 0.017)
H14: at (-0.865, 2.118, -2.132); force (0.011, -0.005, 0.003)
H15: at (0.189, 1.514, -3.399); force (-0.010, -0.005, 0.012)
H16: at (3.004, -0.362, -0.373); force (-0.012, 0.018, 0.007)
H17: at (2.079, -0.401, 1.102); force (0.003, 0.027, 0.025)
H18: at (2.059, 2.251, -0.896); force (1.505, 0.913, 1.563)
H19: at (0.674, -1.841, -0.218); force (0.001, 0.005, -0.004)
H20: at (-0.419, -1.218, -1.441); force (0.003, -0.004, -0.001)
H21: at (0.082, 0.455, 1.976); force (0.007, 0.012, -0.003)
H22: at (-1.233, -0.463, 2.698); force (-0.001, 0.003, 0.004)
H23: at (0.265, -1.281, 2.260); force (-0.011, 0.013, 0.000)
H24: at (-1.472, 1.282, 0.129); force (-0.003, 0.002, 0.005)
H25: at (-2.480, 0.125, -0.754); force (0.001, 0.003, 0.005)
H26: at (-2.768, 0.424, 0.960); force (0.014, -0.001, -0.016)
H27: at (-2.252, -2.362, -0.316); force (-0.003, 0.004, 0.004)
H28: at (-2.616, -2.044, 1.382); force (0.011, -0.002, -0.009)
H29: at (-1.159, -2.939, 0.945); force (0.009, -0.014, 0.010)

## CC#CCC#CC(C)=O

Energy above the relaxed shape: 8.736 eV

C1: at (-2.679, -1.848, -1.945); force (-13.262, -8.641, -1.168)
C2: at (-1.595, -1.384, -1.656); force (24.232, 10.941, 1.980)
C3: at (-0.205, -0.819, -1.774); force (-9.679, -3.484, 0.672)
C4: at (1.170, -0.069, -1.566); force (-4.021, -12.141, -12.370)
C5: at (1.439, 0.282, -0.442); force (2.049, 7.152, 15.504)
C6: at (1.317, 0.818, 0.683); force (3.306, 0.612, -1.609)
C7: at (1.851, 1.678, 1.842); force (-3.342, -2.135, 2.116)
C8: at (0.711, 1.481, 2.900); force (2.264, 4.180, 2.278)
O9: at (2.827, 2.325, 2.076); force (0.553, -0.091, -1.530)
H10: at (-3.378, -1.687, -1.138); force (-0.761, 0.910, 0.592)
H11: at (-2.689, -3.002, -1.633); force (0.077, 1.289, -1.453)
H12: at (-3.298, -1.691, -2.823); force (0.570, 0.078, -0.551)
H13: at (1.328, 0.269, -2.508); force (0.848, 2.551, -2.244)
H14: at (1.857, -1.152, -1.793); force (-1.123, 2.290, 0.607)
H15: at (0.570, 0.449, 3.115); force (-0.497, -0.529, 0.207)
H16: at (-0.082, 2.048, 2.487); force (-1.520, -0.396, -0.796)
H17: at (0.849, 2.243, 3.891); force (0.303, -2.586, -2.237)